## Geometry (computed, gas phase, Å, at the energy minimum)

51
C18H28N2O2S
H -3.2626 -4.4673 1.4099
H -0.5278 1.3093 -0.0846
H -3.2360 -3.1049 -0.8959
C 2.7484 0.4258 -0.7951
H -3.9544 -0.8351 -1.5784
C 2.9748 1.6621 1.9285
H 4.7057 0.5875 -1.6621
C -3.3773 -1.2847 0.2673
C 1.0954 -1.2229 -1.7918
C 2.2804 -0.2906 -2.0603
H 0.4750 -0.9822 0.2779
H 2.8079 2.0835 2.9212
S -3.1349 -2.4416 2.6965
C -5.1653 -0.8036 1.9330
C 0.1676 -0.6501 -0.7160
H 3.7659 2.0624 -1.7156
C 1.6252 1.3498 -0.2727
H -4.3311 1.2907 0.4133
H 4.6942 2.9453 1.8841
H -3.1999 -0.1126 2.0856
H 3.4923 3.3627 0.6856
N -6.2949 -0.6401 2.1198
C -3.7293 -0.9997 1.7437
H 2.0051 0.4637 -2.8029
C 4.7944 1.7157 0.1456
H 5.2321 0.8574 0.6647
C -2.8654 -3.4748 1.2168
H -4.6646 -2.9567 0.1449
H 2.9640 -0.3395 -0.0381
O -1.9346 -0.9872 0.2654
H 1.7973 2.3356 -0.7152
H 0.9975 2.3844 1.4811
H -1.7968 -3.5450 1.0267
H 0.5215 -1.3804 -2.7044
N -4.1365 -0.5106 -0.6393
C -1.2620 -1.0962 -0.8958
H 3.4176 0.6765 2.0941
C 0.2356 0.8811 -0.7370
H 0.0233 1.2215 -1.7530
C -3.5913 -2.7791 0.0788
H 1.0963 0.6541 1.6948
C -3.9767 0.9344 -0.5527
H -4.5990 1.3935 -1.3158
O -1.7608 -1.4632 -1.9332
H 1.4579 -2.2005 -1.4700
H 3.1042 -0.8598 -2.4930
H -2.9448 1.2707 -0.6942
C 1.6129 1.5105 1.2501
C 4.0288 1.2138 -1.0751
H 5.6339 2.3199 -0.2054
C 3.9907 2.5166 1.1683

Structure: CN[C@]1(OC(=O)[C@H]2CC[C@H]3CCCCC[C@@H]3C2)CCS[C@@H]1C#N

16
C3H10O2Si
Si 1.0348 1.7866 0.0400
C -0.4040 0.6596 -0.4383
O -1.6663 -1.2808 -0.1200
H -1.8658 -2.0061 0.4744
H -2.3148 0.7888 -0.2376
H -0.3479 0.4267 -1.5110
H -0.5044 -0.4570 1.3774
C -0.4445 -0.6638 0.3038
C 0.7440 -1.5535 0.0004
H 0.8239 3.1123 -0.5633
H 2.3102 1.2236 -0.4487
H 1.0946 1.9016 1.5108
H 0.6163 -2.5277 0.4712
H 1.6697 -1.1189 0.3770
H 0.8385 -1.7029 -1.0744
O -1.5841 1.4113 -0.1619

Structure: C[C@H](O)[C@@H](O)[SiH3]

27
C11H9N5O2
H 0.9238 -0.2893 3.6614
N 0.2447 -0.5145 -0.3071
H 2.0213 -2.6514 -0.3045
N 1.8006 -3.2127 -2.2819
C -1.1273 2.4793 2.4294
C 0.3211 0.5042 3.2423
O 1.4543 -3.7168 -4.4749
O 1.3878 -1.4221 1.4450
H -1.4687 4.3600 1.3274
C -0.7060 1.5689 1.4615
N 0.2881 -1.9761 -3.6412
H -0.7319 2.7506 -0.4094
C 0.6386 -0.5755 0.9981
C 0.6045 -1.3915 -1.3415
H -0.7058 -0.4187 -2.7490
C -1.3992 2.3312 0.3420
H -2.9464 3.4059 1.5877
H 2.0985 -4.3651 -4.1704
N -0.1164 1.4034 4.1202
H -0.4009 0.2162 -0.5544
C 1.5192 -2.4377 -1.2333
H -2.2126 1.7961 -0.1471
C 0.0166 -1.2139 -2.5919
C -1.8701 3.3567 1.4446
C 0.0671 0.5067 1.8528
C 1.1743 -2.9415 -3.4206
N -0.8752 2.4478 3.7147

Structure: O=C(Nc1cnc(O)nc1)c1cnnc2c1CC2

18
C10H8
C -0.0883 -1.5464 -3.2867
H -0.0340 1.3827 0.6645
C 0.0492 2.7377 3.4928
C 0.1479 0.1435 3.0667
C 0.0944 1.5480 3.2847
H -0.2248 0.4849 -3.9420
H 0.0045 -3.7795 -3.6846
C -0.0189 -0.3042 -0.6022
C -0.1168 0.4261 -1.8403
H 0.2208 -0.4821 3.9456
C 0.0141 0.3009 0.6046
H 0.0298 -1.3859 -0.6627
C -0.1490 -0.1427 -3.0649
H 0.1577 -1.5082 1.7816
C -0.0384 -2.7353 -3.4987
H -0.1689 1.5059 -1.7763
H 0.0092 3.7828 3.6745
C 0.1116 -0.4280 1.8434

Structure: C#C\C=C/C=C/C=C\C#C

49
C18H28N2O
C -1.4892 1.3803 2.7900
H -0.9091 -3.9237 -2.1850
H 0.5024 3.6727 4.1786
H -1.5817 0.3007 2.9183
H 0.6360 1.3917 3.0445
C 0.1602 -3.7445 -2.0750
H -2.8085 1.8708 4.4228
H 2.5238 -2.0645 -1.8110
H -0.1367 5.0383 3.2817
C -0.0817 1.7182 2.2829
H -2.3735 3.9838 3.2158
H 2.3653 1.2033 -3.7158
O -1.3794 -2.5744 0.3139
H 2.3555 -3.0414 -3.2569
H -2.2100 1.6754 2.0213
H 0.5535 -1.9359 0.6858
H 3.3909 -1.0468 -3.9782
C -2.1426 -1.5296 -0.2347
H -2.0910 -0.6389 0.4027
H -0.6109 3.5699 1.3356
C 0.3888 0.4387 -0.0168
H -1.8254 4.1236 4.8778
C 0.4889 -2.3162 -2.5295
H -0.0457 -2.0724 -3.4503
C 2.3567 -0.9429 -3.6447
C 0.8248 0.6227 -2.3538
C 1.9937 -2.1365 -2.7633
C -0.0304 -2.3966 -0.1115
N -1.5468 -1.3237 -1.5506
C 2.1935 0.4157 -2.9783
C -0.2352 3.9612 3.4234
H 1.7367 -0.9778 -4.5460
H 1.0858 3.4626 1.7804
H -1.7637 -0.4084 -1.9253
H 0.0912 -4.5504 -0.0196
C -0.0971 -1.4805 -1.3676
H -1.1171 1.7544 4.8732
N 0.6336 -0.2271 -1.1681
H 0.7097 1.6582 -2.0388
C -1.6313 3.6170 3.9313
H -3.1728 -1.8714 -0.3184
C 0.5218 -3.7306 -0.5909
C -1.7967 2.1097 4.0925
C 0.0745 3.2347 2.1194
C 0.2083 1.0212 1.0285
H 1.6044 -3.7521 -0.4588
H 2.9404 0.5397 -2.1912
H 0.0381 0.4180 -3.0888
H 0.6982 -4.4962 -2.6512

Structure: C(#CN1CCCC[C@H]2CC[C@@H]3OCN[C@]231)C1CCCCC1

24
C11H8O5
H 0.9437 -0.5179 5.3353
C 0.7581 2.4601 -3.3429
O 0.5163 2.5518 -4.5196
H -0.6608 -1.2931 5.1996
H -1.5711 -2.5231 0.1478
C -0.3833 -1.0795 1.2369
C -0.6882 -0.7364 -0.9393
H 1.2022 2.1173 -0.6566
O -0.9407 -2.5955 2.9464
C -0.9903 -1.6181 0.1496
H -1.6012 -1.4646 -2.7624
C 0.6010 1.3459 -1.1108
C -0.3732 -1.5829 2.6196
H -0.7196 0.4361 -4.1082
O 0.2869 0.0754 0.9456
C -0.5079 0.3581 -3.0522
C -0.9966 -0.6949 -2.3054
O 0.3234 -0.7968 3.4408
H 0.8012 -2.2348 4.8607
C 0.0973 0.2805 -0.3856
H 1.7638 4.0253 -3.3488
C 0.2806 1.3658 -2.4639
O 1.5092 3.3700 -2.6877
C 0.3491 -1.2487 4.8011

Structure: COC(=O)c1cc2ccc(C(=O)O)cc2o1